Distorted molecules, computed forces (kcal/mol/Å, ±0.2) and positions (Å). Atoms in the order of the SMILES, hydrogens last

CC/C=C\C=C\C(C)=O

Energy above the relaxed shape: 214.7 kcal/mol

atom,Fx (kcal/mol/Å),Fy (kcal/mol/Å),Fz (kcal/mol/Å),x (Å),y (Å),z (Å)
C1,98.8,-184.9,93.2,-1.249,-2.888,0.851
C2,-32.8,26.5,-276.8,-1.493,-1.864,0.052
C3,87.8,21.9,-20.4,-0.534,-1.652,-1.209
C4,-101.8,-280.8,-151.7,0.575,-0.477,-1.427
C5,-40.0,353.5,226.8,0.716,0.374,-0.567
C6,37.2,-135.5,-112.4,1.297,1.768,-0.763
C7,131.3,-57.4,85.9,1.376,2.941,0.002
C8,-8.5,238.8,-132.4,0.625,2.894,1.311
O9,-57.0,17.1,-24.1,2.554,3.446,0.031
H10,-82.9,11.4,2.4,-0.040,-2.895,1.249
H11,33.4,-16.6,18.2,-2.165,-2.942,1.482
H12,-23.9,45.3,20.8,-1.091,-3.917,0.277
H13,41.5,-20.0,17.9,-2.567,-1.892,-0.489
H14,-8.3,158.3,84.6,-1.649,-0.969,0.309
H15,-24.9,30.9,29.0,-0.264,-2.517,-1.931
H16,-10.5,7.6,23.5,1.155,-0.604,-2.374
H17,32.2,-66.7,-35.2,-0.083,0.775,0.284
H18,-22.6,42.3,29.3,2.054,1.525,-1.621
H19,-42.5,8.8,26.9,-0.320,2.954,0.820
H20,24.5,-155.9,116.2,0.678,2.226,1.955
H21,-31.1,-44.6,-21.6,0.974,3.906,1.828

CC/C=C/C=C\C=C/CCl

Energy above the relaxed shape: 46.0 kcal/mol

atom,Fx (kcal/mol/Å),Fy (kcal/mol/Å),Fz (kcal/mol/Å),x (Å),y (Å),z (Å)
C1,73.3,-18.9,87.5,2.942,2.572,1.722
C2,-87.7,52.6,-285.2,1.943,1.607,2.323
C3,-53.0,34.1,18.9,1.766,0.408,1.297
C4,29.4,70.7,45.7,0.579,0.097,0.661
C5,-44.7,-39.1,-33.3,0.534,-0.919,-0.305
C6,-3.2,-2.1,0.4,-0.564,-1.338,-1.006
C7,51.3,-3.5,1.1,-1.869,-0.659,-0.875
C8,-69.4,-23.2,-34.4,-2.941,-0.998,-1.550
C9,48.5,65.5,33.3,-3.158,-2.256,-2.497
Cl10,-1.8,-4.4,-4.6,-3.545,-1.643,-4.114
H11,-44.3,11.9,-11.1,4.007,2.101,1.660
H12,-10.8,23.0,-45.1,2.624,2.995,0.842
H13,-8.8,-1.0,-24.2,3.144,3.324,2.534
H14,-10.7,1.2,10.4,0.996,2.109,2.392
H15,87.9,-98.7,238.6,2.257,1.262,3.084
H16,17.3,-14.0,-4.5,2.643,-0.149,1.095
H17,25.9,-36.1,-10.3,-0.275,0.835,0.875
H18,26.3,-1.3,3.9,1.368,-1.548,-0.483
H19,-3.7,31.4,23.4,-0.458,-2.227,-1.705
H20,-1.8,-8.3,-4.0,-1.892,0.243,-0.260
H21,14.9,-15.0,-4.0,-3.845,-0.357,-1.440
H22,-17.2,-4.3,-5.5,-2.202,-2.796,-2.518
H23,-17.7,-20.5,3.0,-3.977,-2.794,-2.109

C=CCCN=C

Energy above the relaxed shape: 41.3 kcal/mol

atom,Fx (kcal/mol/Å),Fy (kcal/mol/Å),Fz (kcal/mol/Å),x (Å),y (Å),z (Å)
C1,-97.0,88.9,226.3,-0.645,1.502,-1.805
C2,-10.5,48.5,-31.8,-0.824,0.665,-0.743
C3,151.0,8.8,-56.0,-0.611,-0.754,-0.702
C4,-5.3,-86.5,-12.9,0.631,-0.997,0.247
N5,-52.5,-35.4,-40.4,0.350,-0.862,1.655
C6,83.4,50.8,-11.8,0.930,-0.030,2.346
H7,33.9,-41.1,-20.9,-1.106,2.554,-1.617
H8,53.9,-63.8,-178.9,-0.397,1.143,-2.622
H9,-6.1,15.4,5.4,-1.168,1.021,0.209
H10,-69.4,-52.3,26.1,-1.432,-1.254,-0.438
H11,-34.4,15.0,36.7,-0.132,-1.143,-1.709
H12,0.0,56.9,10.1,0.820,-2.173,0.089
H13,-9.0,1.1,7.6,1.518,-0.456,-0.137
H14,-2.3,4.8,16.6,0.698,0.074,3.379
H15,-35.7,-11.1,23.8,1.847,0.541,1.885